## Computed conformers (isolated molecules, atoms numbered as in the SMILES, hydrogens last, ±0.004 eV)

### C[C@@]12CCC[C@@H]1CC[C@H](CO[C@]13CCN[C@H]1C[C@H]3Cl)N2

conformer,shape,relative energy (eV)
1,C8-C9-C10-O11 178°; C9-C10-O11-C12 151°; C10-O11-C12-C13 62°; C1 on C2 axial; C3 on C2 equatorial; C5 on C6 axial; C10 on C9 equatorial,0.000
2,C8-C9-C10-O11 -64°; C9-C10-O11-C12 -161°; C10-O11-C12-C13 -68°; C1 on C2 axial; C3 on C2 equatorial; C5 on C6 axial; C10 on C9 equatorial,0.003
3,C8-C9-C10-O11 58°; C9-C10-O11-C12 178°; C10-O11-C12-C13 -68°; C1 on C2 axial; C3 on C2 equatorial; C5 on C6 axial; C10 on C9 equatorial,0.063
4,C8-C9-C10-O11 62°; C9-C10-O11-C12 86°; C10-O11-C12-C13 -80°; C1 on C2 axial; C3 on C2 equatorial; C5 on C6 axial; C10 on C9 equatorial,0.121
5,C8-C9-C10-O11 61°; C9-C10-O11-C12 178°; C10-O11-C12-C13 71°; C1 on C2 axial; C3 on C2 equatorial; C5 on C6 axial; C10 on C9 equatorial,0.147

### C[C@@]12CCC[C@@H]1CCCCO2

conformer,shape,relative energy (eV)
1,differs in other angles,0.000
2,differs in other angles,0.062
3,differs in other angles,0.125
4,differs in other angles,0.153

### C[C@@]12CCC[C@H]1Cc1c(CN)oc(NS(=O)(=O)c3ccccc3)c12

conformer,shape,relative energy (eV)
1,C8-C9-C10-N11 113°; C9-C10-N11-H39 58°; O12-C13-N14-S15 95°; C13-N14-S15-O16 65°; N14-S15-C18-C19 -88°,0.000
2,C8-C9-C10-N11 112°; C9-C10-N11-H39 -56°; O12-C13-N14-S15 -92°; C13-N14-S15-O16 -62°; N14-S15-C18-C19 89°,0.060
3,C8-C9-C10-N11 123°; C9-C10-N11-H39 -55°; O12-C13-N14-S15 96°; C13-N14-S15-O16 67°; N14-S15-C18-C19 92°,0.092
4,C8-C9-C10-N11 -102°; C9-C10-N11-H39 -178°; O12-C13-N14-S15 -92°; C13-N14-S15-O16 -51°; N14-S15-C18-C19 98°,0.129

### C[C@@]12CCC[C@@H]1O[C@@H]1[C@H](CC2)CSC[C@H]1S(C)(=O)=O

conformer,shape,relative energy (eV)
1,C14-C15-S16-C17 90°; O7 on C8 equatorial; C10 on C9 axial; S16 on C15 equatorial,0.000
2,C14-C15-S16-C17 65°; O7 on C8 axial; C10 on C9 equatorial; S16 on C15 axial,0.005
3,C14-C15-S16-C17 -161°,0.042
4,C14-C15-S16-C17 -149°; O7 on C8 axial; C10 on C9 equatorial; S16 on C15 axial,0.072
5,C14-C15-S16-C17 -54°; O7 on C8 axial; C10 on C9 equatorial; S16 on C15 axial,0.074

### C[C@@]12CCC[C@@H]1O[C@H]1[C@@H](CC2)CSC[C@H]1S(C)(=O)=O

conformer,shape,relative energy (eV)
1,C14-C15-S16-C17 45°; O7 on C8 axial; C10 on C9 equatorial; S16 on C15 equatorial,0.000
2,C14-C15-S16-C17 -84°; O7 on C8 axial; C10 on C9 equatorial; S16 on C15 equatorial,0.076
3,C14-C15-S16-C17 -157°; O7 on C8 axial; C10 on C9 equatorial; S16 on C15 equatorial,0.166
4,C14-C15-S16-C17 57°,0.295

### C[C@@]12CCC[C@H]1O[C@@H]1[C@@H](CC2)CSC[C@H]1S(C)(=O)=O

conformer,shape,relative energy (eV)
1,C14-C15-S16-C17 -147°; O7 on C8 equatorial; C10 on C9 equatorial; S16 on C15 equatorial,0.000
2,C14-C15-S16-C17 -159°,0.157
3,C14-C15-S16-C17 -84°,0.197
4,C14-C15-S16-C17 93°; O7 on C8 equatorial; C10 on C9 equatorial; S16 on C15 equatorial,0.245